## Electron affinities of radicals (computed, isolated molecules, 298.15 K, machine-learned potential, ±0.5 kcal/mol)

radical: anion | electron affinity (kcal/mol)
O=C[CH]C(=O)NO: O=C[CH-]C(=O)NO | 72.1
O=CCC(=O)[N]O: O=CCC(=O)[N-]O | 65.7
[O]NC(=O)CC=O: O=CCC(=O)N[O-] | 48.4
[CH2]C(=O)OCC(=O)O: [CH2-]C(=O)OCC(=O)O | 63.6
CC(=O)O[CH]C(=O)O: CC(=O)O[CH-]C(=O)O | 43.5
CC(=O)OCC([O])=O: CC(=O)OCC(=O)[O-] | 87.9
CP(C)[CH]C(=O)O: CP(C)[CH-]C(=O)O | 48.4
CP(C)CC([O])=O: CP(C)CC(=O)[O-] | 81.4
[CH2]S(=O)(=O)CC(=O)O: [CH2-]S(=O)(=O)CC(=O)O | 69.0
CS(=O)(=O)[CH]C(=O)O: CS(=O)(=O)[CH-]C(=O)O | 78.7
CS(=O)(=O)CC([O])=O: CS(=O)(=O)CC(=O)[O-] | 97.9